Bond strengths (calculated, isolated molecules, 298.15 K, ±2 kJ/mol)

O=[N+]([O-])N1CCC(S)CC1:

| bond | radicals formed | bond dissociation enthalpy (kJ/mol) |
| --- | --- | --- |
| N-N | O=[N+][O-] + SC1CC[N]CC1 | 201 |
| C-S | O=[N+]([O-])N1CC[CH]CC1 + [SH] | 309 |
| S-H | O=[N+]([O-])N1CCC([S])CC1 + [H] | 367 |
| C-H | O=[N+]([O-])N1[CH]CC(S)CC1 + [H] | 390 |
| C-H | O=[N+]([O-])N1CC[C](S)CC1 + [H] | 392 |
| C-H | O=[N+]([O-])N1C[CH]C(S)CC1 + [H] | 421 |

COCCC(C(=O)O)C(F)(F)F:

| bond | radicals formed | bond dissociation enthalpy (kJ/mol) |
| --- | --- | --- |
| C-O | [CH3] + [O]CCC(C(=O)O)C(F)(F)F | 354 |
| C-O | C[O] + [CH2]CC(C(=O)O)C(F)(F)F | 365 |
| C-C | [CH2]OC + [CH2]C(C(=O)O)C(F)(F)F | 373 |
| C-C | COCC[CH]C(F)(F)F + O=[C]O | 375 |
| C-C | COCC[CH]C(=O)O + F[C](F)F | 378 |
| C-C | [CH2]COC + O=C(O)[CH]C(F)(F)F | 379 |
| C-H | CO[CH]CC(C(=O)O)C(F)(F)F + [H] | 399 |
| C-H | [CH2]OCCC(C(=O)O)C(F)(F)F + [H] | 405 |
| C-H | COCC[C](C(=O)O)C(F)(F)F + [H] | 406 |
| C-H | COC[CH]C(C(=O)O)C(F)(F)F + [H] | 424 |
| C-O | COCCC([C]=O)C(F)(F)F + [OH] | 455 |
| O-H | COCCC(C([O])=O)C(F)(F)F + [H] | 462 |
| C-F | COCCC([C](F)F)C(=O)O + [F] | 529 |

CC(=CCC(=O)O)CO:

| bond | radicals formed | bond dissociation enthalpy (kJ/mol) |
| --- | --- | --- |
| C-C | [CH2]C=C(C)CO + O=[C]O | 328 |
| C-H | CC([CH]O)=CCC(=O)O + [H] | 339 |
| C-H | CC(=C[CH]C(=O)O)CO + [H] | 342 |
| C-O | [CH2]C(C)=CCC(=O)O + [OH] | 345 |
| C-H | [CH2]C(=CCC(=O)O)CO + [H] | 371 |
| C-C | C[C]=CCC(=O)O + [CH2]O | 404 |
| C-C | [CH]=C(C)CO + [CH2]C(=O)O | 411 |
| C-C | [CH3] + O=C(O)CC=[C]CO | 418 |
| O-H | CC(=CCC(=O)O)C[O] + [H] | 447 |
| C-H | CC(=[C]CC(=O)O)CO + [H] | 455 |
| C-O | CC(=CC[C]=O)CO + [OH] | 460 |
| O-H | CC(=CCC([O])=O)CO + [H] | 460 |

CCc1cnccc1O:

| bond | radicals formed | bond dissociation enthalpy (kJ/mol) |
| --- | --- | --- |
| C-C | [CH3] + [CH2]c1cnccc1O | 326 |
| C-H | C[CH]c1cnccc1O + [H] | 369 |
| O-H | CCc1cnccc1[O] + [H] | 385 |
| C-H | [CH2]Cc1cnccc1O + [H] | 421 |
| C-C | [CH2]C + Oc1[c]cncc1 | 434 |
| C-H | CCc1[c]nccc1O + [H] | 448 |
| C-H | CCc1cn[c]cc1O + [H] | 449 |
| C-O | CCc1[c]ccnc1 + [OH] | 471 |
| C-H | CCc1cnc[c]c1O + [H] | 475 |

C=Cc1cc(C=C)nc(C=C)n1:

| bond | radicals formed | bond dissociation enthalpy (kJ/mol) |
| --- | --- | --- |
| C-H | C=[C]c1cc(C=C)nc(C=C)n1 + [H] | 448 |
| C-H | C=[C]c1nc(C=C)cc(C=C)n1 + [H] | 460 |
| C-C | [CH]=C + C=Cc1c[c]nc(C=C)n1 | 469 |
| C-H | [CH]=Cc1nc(C=C)cc(C=C)n1 + [H] | 470 |
| C-H | [CH]=Cc1cc(C=C)nc(C=C)n1 + [H] | 471 |
| C-C | C=Cc1cc(C=C)n[c]n1 + [CH]=C | 478 |
| C-H | C=Cc1[c]c(C=C)nc(C=C)n1 + [H] | 478 |

O=C1CCC(c2ccc(C(F)(F)F)cc2)N1:

| bond | radicals formed | bond dissociation enthalpy (kJ/mol) |
| --- | --- | --- |
| C-H | O=C1CC[C](c2ccc(C(F)(F)F)cc2)N1 + [H] | 336 |
| C-H | O=C1[CH]CC(c2ccc(C(F)(F)F)cc2)N1 + [H] | 400 |
| C-C | O=C1CC[CH]N1 + FC(F)(F)c1cc[c]cc1 | 407 |
| C-H | O=C1C[CH]C(c2ccc(C(F)(F)F)cc2)N1 + [H] | 412 |
| N-H | O=C1CCC(c2ccc(C(F)(F)F)cc2)[N]1 + [H] | 456 |
| C-C | O=C1CCC(c2cc[c]cc2)N1 + F[C](F)F | 463 |
| C-H | O=C1CCC(c2[c]cc(C(F)(F)F)cc2)N1 + [H] | 474 |
| C-H | O=C1CCC(c2c[c]c(C(F)(F)F)cc2)N1 + [H] | 477 |
| C-F | O=C1CCC(c2ccc([C](F)F)cc2)N1 + [F] | 498 |